Conformers, computed (isolated molecules, atoms numbered as in the SMILES, hydrogens last, ±0.1 kcal/mol)

O=C(/C=C\CS)CF

{"conformer": "1", "shape": "O1-C2-C3-C4 -16°; C3-C4-C5-S6 94°; C4-C5-S6-H13 -71°; O1-C2-C7-F8 180°", "delta_e_kcal_per_mol": 0.00}
{"conformer": "2", "shape": "O1-C2-C3-C4 -15°; C3-C4-C5-S6 93°; C4-C5-S6-H13 -72°; O1-C2-C7-F8 1°", "delta_e_kcal_per_mol": 1.52}
{"conformer": "3", "shape": "O1-C2-C3-C4 -7°; C3-C4-C5-S6 98°; C4-C5-S6-H13 64°; O1-C2-C7-F8 177°", "delta_e_kcal_per_mol": 1.56}
{"conformer": "4", "shape": "O1-C2-C3-C4 145°; C3-C4-C5-S6 121°; C4-C5-S6-H13 -64°; O1-C2-C7-F8 154°", "delta_e_kcal_per_mol": 2.99}
{"conformer": "5", "shape": "O1-C2-C3-C4 3°; C3-C4-C5-S6 115°; C4-C5-S6-H13 66°; O1-C2-C7-F8 1°", "delta_e_kcal_per_mol": 3.01}

O=C/C=C/F

{"conformer": "1", "shape": "O1-C2-C3-C4 -180°", "delta_e_kcal_per_mol": 0.00}
{"conformer": "2", "shape": "O1-C2-C3-C4 0°", "delta_e_kcal_per_mol": 1.47}

O=C/C=C\F

{"conformer": "1", "shape": "O1-C2-C3-C4 179°", "delta_e_kcal_per_mol": 0.00}
{"conformer": "2", "shape": "O1-C2-C3-C4 -1°", "delta_e_kcal_per_mol": 3.21}

CC(C)CC(=O)O[C@@H](C)CS

{"conformer": "1", "shape": "C1-C2-C4-C5 -60°; C2-C4-C5-O6 111°; C4-C5-O7-C8 178°; C5-O7-C8-C9 157°; O7-C8-C10-S11 173°", "delta_e_kcal_per_mol": 0.00}
{"conformer": "2", "shape": "C1-C2-C4-C5 171°; C2-C4-C5-O6 -21°; C4-C5-O7-C8 178°; C5-O7-C8-C9 158°; O7-C8-C10-S11 176°", "delta_e_kcal_per_mol": 0.21}
{"conformer": "3", "shape": "C1-C2-C4-C5 -67°; C2-C4-C5-O6 -23°; C4-C5-O7-C8 178°; C5-O7-C8-C9 82°; O7-C8-C10-S11 -63°", "delta_e_kcal_per_mol": 0.24}
{"conformer": "4", "shape": "C1-C2-C4-C5 -61°; C2-C4-C5-O6 -66°; C4-C5-O7-C8 -176°; C5-O7-C8-C9 80°; O7-C8-C10-S11 -63°", "delta_e_kcal_per_mol": 0.31}
{"conformer": "5", "shape": "C1-C2-C4-C5 -65°; C2-C4-C5-O6 -36°; C4-C5-O7-C8 179°; C5-O7-C8-C9 82°; O7-C8-C10-S11 173°", "delta_e_kcal_per_mol": 0.55}